Computed positions (Å) and forces (kcal/mol/Å, ±0.2), one bond to hydrogen stretched or pressed. Atoms in the order of the SMILES, hydrogens last

molecule                                bond     relaxed length (Å)  length (Å)  force on H, away from its neighbour (kcal/mol/Å)  energy above the relaxed shape (kcal/mol)
CC(=O)/C=C\[C@H]1C[C@@H]1c1ccc(C#N)cc1  C11–H27  1.079               0.992       91.9                                              3.7
N=C(CBr)OCC(=O)O                        C6–H13   1.088               1.196       -62.1                                             3.7
Cc1ccc(CC(=O)[C@H](O)[S@@](C)=O)cc1     C1–H17   1.089               1.415       -103.8                                            23.0
Nc1ccc(C2=CCC2)cc1                      C3–H14   1.083               1.408       -108.4                                            23.8
N=C(N)CS                                N3–H7    1.006               0.886       188.5                                             9.9
C[C@H](Cc1ccccc1)OC(=O)CC#N             C6–H23   1.081               1.405       -109.6                                            23.9

CC(=O)/C=C\[C@H]1C[C@@H]1c1ccc(C#N)cc1

atom x y z Fx Fy Fz
C1 3.521 -0.667 3.509 -0.4 0.2 0.3
C2 2.666 -0.562 2.271 0.2 -0.6 0.6
O3 2.534 0.495 1.683 -0.1 0.8 -0.5
C4 2.020 -1.825 1.840 0.5 -0.6 0.7
C5 1.248 -1.986 0.753 -0.5 -0.1 -0.8
C6 0.862 -0.976 -0.234 0.3 0.6 0.4
C7 0.673 -1.415 -1.661 0.3 -0.4 -0.2
C8 -0.534 -1.090 -0.836 0.0 0.2 -0.3
C9 -1.329 0.132 -1.088 -0.1 0.1 0.1
C10 -0.738 1.332 -1.498 -0.9 -1.7 0.6
C11 -1.505 2.462 -1.725 -38.9 -75.6 25.6
C12 -2.890 2.410 -1.546 0.3 -1.7 0.5
C13 -3.688 3.579 -1.776 -0.6 1.0 -0.2
N14 -4.335 4.522 -1.960 0.6 -0.9 0.1
C15 -3.493 1.221 -1.138 -1.2 0.4 0.1
C16 -2.714 0.097 -0.912 1.1 0.5 -0.3
H17 2.918 -1.014 4.349 0.0 0.0 -0.2
H18 4.310 -1.403 3.353 0.2 -0.2 0.0
H19 3.955 0.300 3.739 0.0 -0.1 0.0
H20 2.206 -2.689 2.465 0.0 0.5 -0.3
H21 0.856 -2.983 0.567 0.0 -0.2 0.1
H22 1.226 0.024 -0.063 -0.2 -0.4 -0.1
H23 0.854 -2.455 -1.893 -0.1 0.0 0.0
H24 0.952 -0.716 -2.435 0.0 0.3 0.0
H25 -1.115 -1.937 -0.496 -0.2 -0.3 0.2
H26 0.334 1.391 -1.633 -0.1 0.2 -0.1
H27 -1.079 3.311 -2.011 39.7 78.5 -26.5
H28 -4.564 1.185 -1.000 0.3 -0.1 0.0
H29 -3.185 -0.823 -0.595 -0.3 -0.4 0.2

N=C(CBr)OCC(=O)O

atom x y z Fx Fy Fz
N1 -1.399 0.481 0.395 -0.2 0.2 0.3
C2 -0.376 0.949 -0.173 -0.5 0.4 0.3
C3 0.195 2.340 -0.181 -0.4 -0.2 -0.4
Br4 -0.964 3.638 0.646 -0.2 -0.2 0.1
O5 0.444 0.170 -0.919 1.5 -1.8 -1.4
C6 0.160 -1.210 -0.866 30.3 -22.9 -40.7
C7 0.581 -1.795 0.462 1.4 -1.7 -2.7
O8 1.190 -1.221 1.318 0.5 1.0 1.0
O9 0.202 -3.083 0.540 -0.5 0.0 -0.1
H10 -1.890 1.214 0.898 0.1 -0.2 -0.2
H11 1.130 2.345 0.369 0.5 0.0 0.0
H12 0.373 2.665 -1.201 0.1 0.0 0.1
H13 0.802 -1.721 -1.736 -33.1 26.2 45.5
H14 -0.898 -1.408 -1.023 0.7 -0.8 -1.9
H15 0.508 -3.411 1.394 0.0 0.1 0.1

Cc1ccc(CC(=O)[C@H](O)[S@@](C)=O)cc1

atom x y z Fx Fy Fz
C1 1.851 -3.620 -1.718 30.1 19.1 -74.3
C2 1.602 -2.361 -0.937 4.0 2.1 -7.5
C3 0.588 -2.297 0.018 -0.6 -1.3 -0.4
C4 0.374 -1.143 0.764 0.7 0.1 0.2
C5 1.178 -0.021 0.570 -0.9 -0.7 0.4
C6 0.937 1.250 1.351 -0.7 0.4 -0.3
C7 0.202 2.257 0.511 0.0 -0.7 0.1
O8 0.671 3.325 0.176 0.2 0.6 -0.2
C9 -1.208 1.933 0.030 0.2 0.5 0.6
O10 -1.646 2.886 -0.875 0.0 0.2 -0.2
S11 -2.355 1.949 1.492 -0.1 -0.1 -0.5
C12 -3.798 1.494 0.533 -0.3 0.7 -0.1
O13 -2.016 0.768 2.329 0.1 -0.2 0.4
C14 2.189 -0.075 -0.387 0.7 -0.3 -0.4
C15 2.398 -1.231 -1.129 0.0 0.7 1.2
H16 2.577 -4.254 -1.206 3.1 1.6 -6.6
H17 2.367 -3.329 -3.003 -37.8 -22.3 94.1
H18 0.935 -4.195 -1.837 1.5 1.1 -6.3
H19 -0.043 -3.161 0.182 -0.4 -0.1 -0.1
H20 -0.424 -1.102 1.494 0.1 -0.1 -0.2
H21 0.324 1.027 2.225 0.0 -0.1 0.2
H22 1.873 1.709 1.662 0.4 0.1 0.1
H23 -1.261 0.921 -0.375 -0.1 -0.5 -0.2
H24 -0.978 3.591 -0.840 0.0 0.0 0.0
H25 -4.641 1.497 1.220 0.1 -0.2 -0.1
H26 -3.636 0.494 0.135 0.2 -0.2 0.0
H27 -3.944 2.223 -0.260 0.1 -0.1 0.3
H28 2.816 0.792 -0.553 0.0 0.0 0.0
H29 3.188 -1.257 -1.869 -0.6 -0.2 -0.2

Nc1ccc(C2=CCC2)cc1

atom x y z Fx Fy Fz
N1 -0.742 0.833 3.963 -0.4 0.7 -1.0
C2 -0.447 0.544 2.629 1.9 -3.5 10.0
C3 0.300 -0.591 2.297 33.4 -54.0 65.6
C4 0.543 -0.911 0.974 4.3 -6.9 5.2
C5 0.049 -0.115 -0.066 -1.3 2.0 0.7
C6 0.297 -0.442 -1.461 0.8 -1.1 0.1
C7 0.955 -1.418 -2.121 -0.9 1.0 -0.1
C8 0.622 -0.871 -3.491 -0.1 -0.4 0.5
C9 -0.140 0.261 -2.732 -0.5 0.0 0.2
C10 -0.697 1.014 0.274 -0.2 0.1 -0.5
C11 -0.945 1.342 1.599 0.8 -1.0 -1.5
H12 -0.072 0.472 4.620 0.5 -1.0 -0.3
H13 -0.942 1.802 4.141 -0.3 0.6 -0.1
H14 0.803 -1.411 3.325 -39.0 63.7 -78.5
H15 1.126 -1.792 0.738 -0.2 0.4 -0.3
H16 1.515 -2.284 -1.800 0.3 -0.3 0.1
H17 1.471 -0.528 -4.083 0.2 0.1 -0.2
H18 -0.011 -1.504 -4.112 0.0 0.1 0.0
H19 0.266 1.262 -2.877 0.0 0.0 -0.1
H20 -1.216 0.281 -2.907 0.4 0.1 0.0
H21 -1.091 1.644 -0.513 0.0 0.1 0.0
H22 -1.531 2.221 1.840 0.3 -0.6 0.4

N=C(N)CS

atom x y z Fx Fy Fz
N1 0.235 1.147 -1.417 0.1 -0.6 1.0
C2 0.342 0.250 -0.514 1.9 3.4 -2.2
N3 0.981 -0.935 -0.783 52.4 145.1 -98.7
C4 -0.107 0.418 0.918 0.2 -0.4 -0.1
S5 -1.090 -0.961 1.570 0.3 -0.6 0.0
H6 -0.200 1.980 -1.035 -0.5 0.2 -0.1
H7 0.709 -1.637 -0.316 -54.8 -150.0 100.2
H8 1.144 -1.104 -1.761 0.8 2.2 0.4
H9 0.768 0.457 1.566 -0.2 0.1 -0.1
H10 -0.657 1.348 1.024 0.1 0.2 -0.2
H11 -2.088 -0.867 0.684 -0.2 0.3 -0.2

C[C@H](Cc1ccccc1)OC(=O)CC#N

atom x y z Fx Fy Fz
C1 0.152 2.927 1.133 0.3 -0.3 -0.4
C2 -0.169 1.515 0.697 0.1 0.2 -0.1
C3 0.436 0.451 1.599 0.0 0.0 0.7
C4 0.047 -0.942 1.188 1.1 -1.4 -1.6
C5 -1.129 -1.518 1.668 -7.5 -2.4 4.0
C6 -1.522 -2.784 1.249 -79.0 -36.9 33.5
C7 -0.742 -3.489 0.339 -6.4 -6.0 1.2
C8 0.433 -2.924 -0.145 -1.1 2.2 1.7
C9 0.824 -1.658 0.278 0.6 0.4 0.0
O10 0.406 1.281 -0.616 0.3 0.0 0.2
C11 -0.335 1.622 -1.663 -0.7 0.3 0.5
O12 -1.416 2.146 -1.624 0.3 -0.2 -0.2
C13 0.361 1.302 -2.976 0.7 0.6 -0.2
C14 1.410 0.293 -2.878 -1.4 1.3 -0.2
N15 2.237 -0.511 -2.816 1.3 -1.2 0.1
H16 1.231 3.071 1.178 0.0 0.0 0.1
H17 -0.276 3.647 0.439 -0.1 0.0 0.0
H18 -0.266 3.112 2.121 0.0 0.0 0.1
H19 -1.246 1.375 0.610 -0.4 -0.1 0.0
H20 0.098 0.651 2.618 -0.1 -0.1 -0.2
H21 1.521 0.565 1.585 -0.3 -0.2 0.0
H22 -1.738 -0.974 2.379 0.1 0.4 0.1
H23 -2.708 -3.349 1.747 92.5 44.1 -38.8
H24 -1.047 -4.474 0.012 0.6 0.6 0.0
H25 1.044 -3.461 -0.855 -0.1 -0.7 -0.3
H26 1.732 -1.220 -0.113 -0.2 0.0 0.0
H27 0.791 2.231 -3.354 -0.2 -0.4 0.1
H28 -0.399 0.984 -3.684 -0.2 -0.2 -0.3